A relaxed molecule, calculated positions (bohr). Atoms in the order of the SMILES, hydrogens last

C=C[C@H](CCl)N/C=C\C(F)F:

C1: at (4.189, 0.460, -4.095)
C2: at (2.295, 1.548, -2.849)
C3: at (-0.145, 0.234, -2.247)
C4: at (-2.238, 1.499, -3.751)
Cl5: at (-5.220, 0.012, -3.212)
N6: at (-0.728, 0.442, 0.430)
C7: at (0.957, -0.572, 2.137)
C8: at (0.529, -1.380, 4.504)
C9: at (-1.922, -1.438, 5.864)
F10: at (-3.926, -1.193, 4.249)
F11: at (-2.212, -3.702, 7.059)
H12: at (5.898, 1.484, -4.540)
H13: at (4.075, -1.490, -4.699)
H14: at (2.436, 3.495, -2.223)
H15: at (-0.017, -1.742, -2.857)
H16: at (-2.440, 3.468, -3.201)
H17: at (-1.852, 1.362, -5.759)
H18: at (-2.562, 0.111, 0.830)
H19: at (2.886, -0.626, 1.455)
H20: at (2.130, -1.997, 5.608)
H21: at (-2.134, 0.023, 7.301)